Calculated tautomers (gas phase, 298.15 K, ±0.5 kcal/mol)

tautomer A       tautomer B       ΔH (A to B) (kcal/mol)  ΔG (A to B) (kcal/mol)
C=C(O)C1CCCC1CC  CCC1CCCC1C(C)=O  -11.6                   -11.5
CCC1CCCC1=C(C)O  CCC1CCCC1C(C)=O  -9.9                    -10.4
CCC1CCCC1C(=N)O  CCC1CCCC1C(N)=O  -11.5                   -12.2
CCC1CCCC1=C(N)O  CCC1CCCC1C(N)=O  -22.9                   -23.6
CCC1CCCC1=CO     CCC1CCCC1C=O     -7.1                    -7.2